Bonds broken and formed, computed (gas phase, 298.15 K, bond dissociation enthalpies in kcal/mol, from a machine-learned potential, ±0.6 kcal/mol)

CC(=O)NCNC(=O)C(N)OC(C)=O + ClCl -> Cl + CC(=O)OC(N)C(=O)NCNC(=O)CCl; broken H-C in CC(=O)NCNC(=O)C(N)OC(C)=O 98.4, Cl-Cl in ClCl 57.8; formed H-Cl in Cl 103.0, C-Cl in CC(=O)OC(N)C(=O)NCNC(=O)CCl 78.1; ΔH 156.2 - 181.1 = -24.9 kcal/mol

CC(=O)OC(N)C(=O)NCC(F)(F)F + [H][H] -> N + CC(=O)OCC(=O)NCC(F)(F)F; broken N-C in CC(=O)OC(N)C(=O)NCC(F)(F)F 85.7, H-H in [H][H] 104.1; formed N-H in N 107.2, C-H in CC(=O)OCC(=O)NCC(F)(F)F 92.6; ΔH 189.8 - 199.8 = -10.0 kcal/mol

CC(=O)OC(N)C(=O)NCC=O + ClCl -> NC(OC(=O)CCl)C(=O)NCC=O + Cl; broken C-H in CC(=O)OC(N)C(=O)NCC=O 99.9, Cl-Cl in ClCl 57.8; formed C-Cl in NC(OC(=O)CCl)C(=O)NCC=O 76.8, H-Cl in Cl 103.0; ΔH 157.7 - 179.8 = -22.1 kcal/mol